Calculated reaction energies (gas phase, 298.15 K, machine-learned potential, ±0.9 kcal/mol)

reaction	ΔH (kcal/mol)	Gibbs energy of reaction (kcal/mol)
CC(C)(COCCC(=O)c1ccc[nH]1)C1CCCC1(Cl)CF + hydrogen cyanide (C#N) -> CC(C)(COCCC(O)(C#N)c1ccc[nH]1)C1CCCC1(Cl)CF	-2.6	8.9
CC(C)(COCCC(=O)c1ccc[nH]1)C1CCCC1(Cl)CF + methane (C) -> ethane (CC) + CC(COCCC(=O)c1ccc[nH]1)C1CCCC1(Cl)CF	6.3	3.8
O=[N+]([O-])Cc1ccc(Cl)cc1 + 3 hydrogen ([H][H]) -> NCc1ccc(Cl)cc1 + 2 water (O)	-104.2	-100.8
O=[N+]([O-])Cc1ccc(Cl)cc1 + methane (C) -> nitromethane (C[N+](=O)[O-]) + Cc1ccc(Cl)cc1	2.5	-0.8